**Computed isomers (gas phase, 298.15 K)**

C10H10ClN (±2 kJ/mol):

{"isomer": "NCC=C=Cc1ccc(Cl)cc1", "relative_enthalpy_kj_per_mol": 0}
{"isomer": "Nc1ccc(CC=C=CCl)cc1", "relative_enthalpy_kj_per_mol": 3}

C7H14ClNO (±0.8 kJ/mol):

{"isomer": "COC/C=C/N(C)CCCl", "relative_enthalpy_kj_per_mol": 0}
{"isomer": "COC/C=C\\N(C)CCCl", "relative_enthalpy_kj_per_mol": 16}

C9H15N5S (±3 kJ/mol):

{"isomer": "CS[C@H]1CNC[C@H](Nc2nccnn2)C1", "relative_enthalpy_kj_per_mol": 0}
{"isomer": "CN(CSc1ncnn1C#N)C(C)(C)C", "relative_enthalpy_kj_per_mol": 55}